## Acidities, computed (gas phase, 298.15 K, ±2 kJ/mol)

### CC(=O)C=C(O)c1ccccc1

| ion formed | atom | deprotonation enthalpy (kJ/mol) |
| --- | --- | --- |
| CC(=O)C=C([O-])c1ccccc1 | O | 1425 |

### NC(=O)Nc1cccs1

| ion formed | atom | deprotonation enthalpy (kJ/mol) |
| --- | --- | --- |
| NC(=O)[N-]c1cccs1 | N | 1426 |
| [NH-]C(=O)Nc1cccs1 | N | 1463 |

### CC(C)n1cnnc1CCC(C=O)c1cc(OCBr)nnn1

| ion formed | atom | deprotonation enthalpy (kJ/mol) |
| --- | --- | --- |
| CC(C)n1cnnc1CC[C-](C=O)c1cc(OCBr)nnn1 | C | 1331 |